Relaxed molecules: calculated positions (Å); atoms in the order of the SMILES, hydrogens last

O=C(O)C(=O)C(=O)c1ccccc1:

Bonds of each atom but hydrogen, with their lengths:
O1: C2 1.19
C2: O1 1.19, O3 1.33, C4 1.53
O3: C2 1.33, H14 0.98
C4: C2 1.53, O5 1.21, C6 1.52
O5: C4 1.21
C6: C4 1.52, O7 1.21, C8 1.47
O7: C6 1.21
C8: C6 1.47, C9 1.39, C13 1.39
C9: C8 1.39, C10 1.39, H15 1.08
C10: C9 1.39, C11 1.39, H16 1.07
C11: C10 1.39, C12 1.39, H17 1.08
C12: C11 1.39, C13 1.40, H18 1.08
C13: C8 1.39, C12 1.40, H19 1.08

Angles: O1–C2–O3 125°, O1–C2–C4 123°, O3–C2–C4 113°, C2–C4–O5 120°, C2–C4–C6 117°, O5–C4–C6 123°, C4–C6–O7 115°, C4–C6–C8 120°, O7–C6–C8 125°, C6–C8–C9 119°, C6–C8–C13 121°, C9–C8–C13 120°, C8–C9–C10 120°, C9–C10–C11 120°, C10–C11–C12 121°, C11–C12–C13 120°, C8–C13–C12 120°

O1: at (-0.65, 2.10, -2.63)
C2: at (0.47, 1.71, -2.68)
O3: at (1.45, 2.30, -3.36)
C4: at (0.95, 0.48, -1.90)
O5: at (2.13, 0.22, -1.84)
C6: at (-0.13, -0.42, -1.32)
O7: at (-0.77, -1.04, -2.14)
C8: at (-0.30, -0.53, 0.14)
C9: at (-1.28, -1.38, 0.64)
C10: at (-1.47, -1.49, 2.01)
C11: at (-0.68, -0.74, 2.88)
C12: at (0.30, 0.11, 2.39)
C13: at (0.49, 0.22, 1.01)
H14: at (2.27, 1.80, -3.19)
H15: at (-1.89, -1.94, -0.06)
H16: at (-2.23, -2.14, 2.40)
H17: at (-0.83, -0.82, 3.95)
H18: at (0.91, 0.69, 3.06)
H19: at (1.26, 0.88, 0.63)

O=C(O)CC(=O)SCc1ccco1:

Bonds of each atom but hydrogen, with their lengths:
O1: C2 1.20
C2: O1 1.20, O3 1.34, C4 1.51
O3: C2 1.34, H14 0.97
C4: C2 1.51, C5 1.52, H15 1.09, H16 1.08
C5: C4 1.52, O6 1.20, S7 1.76
O6: C5 1.20
S7: C5 1.76, C8 1.82
C8: S7 1.82, C9 1.48, H17 1.08, H18 1.09
C9: C8 1.48, C10 1.35, O13 1.35
C10: C9 1.35, C11 1.43, H19 1.08
C11: C10 1.43, C12 1.35, H20 1.07
C12: C11 1.35, O13 1.36, H21 1.07
O13: C9 1.35, C12 1.36

Angles: O1–C2–O3 124°, O1–C2–C4 125°, O3–C2–C4 111°, C2–C4–C5 110°, C4–C5–O6 123°, C4–C5–S7 113°, O6–C5–S7 124°, C5–S7–C8 98°, S7–C8–C9 113°, C8–C9–C10 133°, C8–C9–O13 117°, C10–C9–O13 111°, C9–C10–C11 106°, C10–C11–C12 106°, C11–C12–O13 111°, C9–O13–C12 107°

O1: at (1.86, -1.86, 3.37)
C2: at (1.32, -2.38, 2.43)
O3: at (0.47, -3.41, 2.53)
C4: at (1.51, -1.97, 0.99)
C5: at (0.26, -1.27, 0.47)
O6: at (-0.54, -0.74, 1.19)
S7: at (0.16, -1.27, -1.29)
C8: at (-1.29, -0.19, -1.47)
C9: at (-0.95, 1.25, -1.37)
C10: at (-0.97, 2.13, -0.34)
C11: at (-0.47, 3.37, -0.86)
C12: at (-0.18, 3.13, -2.16)
O13: at (-0.47, 1.84, -2.49)
H14: at (0.37, -3.59, 3.48)
H15: at (1.72, -2.84, 0.37)
H16: at (2.34, -1.28, 0.93)
H17: at (-1.99, -0.47, -0.70)
H18: at (-1.70, -0.42, -2.45)
H19: at (-1.29, 1.91, 0.67)
H20: at (-0.35, 4.30, -0.34)
H21: at (0.21, 3.74, -2.95)